Relaxed molecules: calculated positions (Å); atoms in the order of the SMILES, hydrogens last

{"atoms": ["C", "C", "O", "O", "C", "C", "C", "C", "C", "C", "C", "S", "C", "H", "H", "H", "H", "H", "H", "H", "H", "H", "H"],
 "positions": [[-0.912, 0.487, 4.194], [-1.639, 0.401, 2.887], [-2.644, 0.998, 2.603], [-1.012, -0.447, 2.043], [-1.615, -0.555, 0.754], [-1.14, 0.282, -0.36], [0.278, -0.201, -0.429], [0.999, -0.098, -1.714], [2.319, 0.202, -1.897], [2.7, 0.225, -3.268], [1.658, -0.059, -4.1], [0.213, -0.356, -3.228], [-0.832, -1.203, -0.304], [-0.701, -0.51, 4.571], [0.042, 0.992, 4.04], [-1.51, 1.047, 4.903], [-2.674, -0.758, 0.816], [-1.693, 0.847, -1.09], [0.916, -0.039, 0.433], [2.991, 0.401, -1.076], [3.698, 0.444, -3.617], [1.657, -0.112, -5.176], [-1.101, -1.99, -0.986]]}

SMILES: CC(=O)O[C@H]1[C@H]2[C@H](c3cccs3)[C@@H]12


{"atoms": ["N", "C", "C", "C", "C", "C", "O", "C", "C", "O", "F", "C", "C", "H", "H", "H", "H", "H", "H", "H", "H"],
 "positions": [[2.924, 1.39, -2.249], [1.964, 0.821, -1.432], [2.298, -0.239, -0.578], [1.353, -0.774, 0.274], [0.048, -0.272, 0.304], [-0.923, -0.888, 1.23], [-0.627, -1.805, 1.968], [-2.34, -0.319, 1.255], [-3.196, -1.118, 2.188], [-3.565, -0.827, 3.271], [-3.557, -2.286, 1.624], [-0.28, 0.788, -0.544], [0.663, 1.331, -1.401], [3.716, 0.81, -2.465], [2.578, 1.896, -3.046], [3.306, -0.634, -0.59], [1.604, -1.594, 0.931], [-2.317, 0.713, 1.599], [-2.767, -0.349, 0.253], [-1.278, 1.203, -0.544], [0.396, 2.155, -2.049]]}

SMILES: Nc1ccc(C(=O)CC(=O)F)cc1


{"atoms": ["O", "C", "C", "C", "C", "C", "F", "F", "C", "C", "C", "C", "Cl", "C", "C", "H", "H", "H", "H", "H", "H", "H", "H", "H", "H", "H"],
 "positions": [[-2.239, 2.114, -0.691], [-2.047, 2.13, 0.499], [-1.523, 0.959, 1.286], [-1.023, -0.191, 0.416], [-0.848, -1.45, 1.267], [-0.439, -2.647, 0.453], [-0.307, -3.729, 1.268], [-1.412, -2.948, -0.451], [0.25, 0.186, -0.311], [0.259, 0.325, -1.697], [1.421, 0.67, -2.378], [2.589, 0.879, -1.66], [4.043, 1.309, -2.495], [2.61, 0.75, -0.276], [1.44, 0.405, 0.386], [-2.279, 3.033, 1.09], [-0.742, 1.32, 1.961], [-2.345, 0.627, 1.931], [-1.786, -0.392, -0.337], [-0.091, -1.299, 2.038], [-1.785, -1.702, 1.766], [0.493, -2.521, -0.093], [-0.658, 0.177, -2.251], [1.423, 0.779, -3.452], [3.53, 0.915, 0.264], [1.466, 0.304, 1.464]]}

SMILES: O=CC[C@H](CC(F)F)c1ccc(Cl)cc1


{"atoms": ["C", "C", "C", "C", "N", "C", "O", "C", "C", "O", "H", "H", "H", "H", "H", "H", "H"],
 "positions": [[3.91, -0.823, -0.788], [2.715, -0.743, -0.666], [1.271, -0.631, -0.475], [0.955, -0.015, 0.865], [0.015, 0.794, 1.133], [-0.844, 1.304, 0.152], [-0.489, 2.064, -0.717], [-2.293, 0.93, 0.368], [-2.573, -0.521, 0.08], [-1.748, -1.304, -0.324], [4.962, -0.896, -0.914], [0.816, -1.624, -0.499], [0.82, -0.05, -1.275], [1.598, -0.315, 1.69], [-2.921, 1.539, -0.282], [-2.584, 1.131, 1.401], [-3.614, -0.841, 0.252]]}

SMILES: C#CC/C=N\C(=O)CC=O


{"atoms": ["C", "C", "C", "P", "C", "C", "C", "O", "O", "H", "H", "H", "H", "H", "H", "H", "H", "H", "H", "H"],
 "positions": [[1.044, -1.203, -1.54], [0.774, -1.095, -0.072], [-0.236, -0.393, 0.47], [-1.465, 0.539, -0.489], [-0.432, 1.965, -1.025], [-2.359, 1.331, 0.904], [1.726, -1.831, 0.796], [2.65, -2.484, 0.373], [1.483, -1.714, 2.119], [1.288, -2.23, -1.805], [1.899, -0.59, -1.824], [0.177, -0.882, -2.115], [-0.345, -0.407, 1.548], [-1.081, 2.709, -1.488], [0.294, 1.639, -1.768], [0.095, 2.42, -0.187], [-1.681, 1.829, 1.597], [-2.932, 0.577, 1.445], [-3.062, 2.062, 0.507], [2.165, -2.241, 2.552]]}

SMILES: C/C(=C\P(C)C)C(=O)O


{"atoms": ["C", "C", "O", "C", "C", "C", "O", "C", "C", "O", "O", "H", "H", "H", "H", "H", "H", "H", "H"],
 "positions": [[1.255, -2.568, 1.724], [0.414, -1.478, 1.122], [-0.067, -0.583, 1.793], [0.192, -1.541, -0.344], [-0.592, -0.666, -0.982], [-1.377, 0.433, -0.328], [-2.565, 0.301, -0.151], [-0.666, 1.732, -0.017], [-0.233, 2.421, -1.28], [-0.268, 1.944, -2.385], [0.22, 3.663, -1.034], [2.235, -2.586, 1.248], [1.36, -2.411, 2.792], [0.786, -3.535, 1.536], [0.677, -2.334, -0.896], [-0.737, -0.742, -2.053], [-1.333, 2.379, 0.549], [0.217, 1.539, 0.593], [0.483, 4.032, -1.887]]}

SMILES: CC(=O)/C=C\C(=O)CC(=O)O